Enthalpies of homolysis of CC(=O)c1coc(CN)n1, computed (gas phase, 298.15 K, ±2 kJ/mol)

bond: radicals formed | enthalpy of homolysis (kJ/mol)
C-N: [CH2]c1nc(C(C)=O)co1 + [NH2] (amino radical) | 309.0
C-H: CC(=O)c1coc([CH]N)n1 + [H] (hydrogen atom) | 330.6
C-C: [CH3] (methyl radical) + NCc1nc([C]=O)co1 | 369.1
C-H: [CH2]C(=O)c1coc(CN)n1 + [H] (hydrogen atom) | 400.5
N-H: CC(=O)c1coc(C[NH])n1 + [H] (hydrogen atom) | 423.4
C-C: C[C]=O (acetyl radical) + NCc1n[c]co1 | 439.9
C-C: CC(=O)c1co[c]n1 + [CH2]N | 441.9
C-H: CC(=O)c1[c]oc(CN)n1 + [H] (hydrogen atom) | 510.3